## Reaction thermochemistry (computed, gas phase, 298.15 K, ±0.03 eV)

{"reaction": "NC(=O)CNC(=O)OCCl + water, O ⇌ NCC(N)=O + O=C(O)OCCl", "heat_of_reaction_ev": 0.380, "gibbs_energy_of_reaction_ev": 0.302}
{"reaction": "NC(=O)CNC(=O)OCF + chlorine, ClCl ⇌ NC(=O)CNC(=O)OC(F)Cl + hydrogen chloride, Cl", "heat_of_reaction_ev": -1.221, "gibbs_energy_of_reaction_ev": -1.192}
{"reaction": "NC(=O)COC(=O)NCC(=O)O + methylamine, CN ⇌ CNC(=O)CNC(=O)OCC(N)=O + water, O", "heat_of_reaction_ev": -0.360, "gibbs_energy_of_reaction_ev": -0.326}
{"reaction": "NC(=O)COC(=O)NCC(F)(F)F + methane, C ⇌ CC(F)(F)F + CNC(=O)OCC(N)=O", "heat_of_reaction_ev": 0.012, "gibbs_energy_of_reaction_ev": -0.104}
{"reaction": "NC(=O)COC(=O)NCC1CC1 + water, O ⇌ ammonia, N + O=C(O)COC(=O)NCC1CC1", "heat_of_reaction_ev": 0.107, "gibbs_energy_of_reaction_ev": 0.095}
{"reaction": "NC(=O)COC(=O)NCC=O + chlorine, ClCl ⇌ NC(=O)COC(=O)NC(Cl)C=O + hydrogen chloride, Cl", "heat_of_reaction_ev": -1.193, "gibbs_energy_of_reaction_ev": -1.222}